## Computed reaction enthalpies from bond strengths (gas phase, 298.15 K, bond dissociation enthalpies in kJ/mol, machine-learned potential, ±2 kJ/mol)

C#CCCOC(=O)C=CBr + chlorine (ClCl) -> C#CC(Cl)COC(=O)C=CBr + hydrogen chloride (Cl)
Broken: C-H in C#CCCOC(=O)C=CBr 378.7, Cl-Cl in chlorine (ClCl) 242.0
Formed: C-Cl in C#CC(Cl)COC(=O)C=CBr 295.1, H-Cl in hydrogen chloride (Cl) 431.1
ΔH = 620.7 - 726.2 = -105.5 kJ/mol

C=C(C)C=CC(=O)OCCc1ccccc1 + hydrogen fluoride (F) -> fluoromethylbenzene (FCc1ccccc1) + C=C(C)C=CC(=O)OC
Broken: C-C in C=C(C)C=CC(=O)OCCc1ccccc1 323.9, F-H in hydrogen fluoride (F) 570.3
Formed: C-F in fluoromethylbenzene (FCc1ccccc1) 414.0, C-H in C=C(C)C=CC(=O)OC 413.6
ΔH = 894.2 - 827.6 = 66.6 kJ/mol